**Computed enthalpies of homolysis of C=NOC(=O)CCC(C)=O (isolated molecules, 298.15 K, from a machine-learned potential, ±2 kJ/mol)**

| bond | radicals formed | enthalpy of homolysis (kJ/mol) |
| --- | --- | --- |
| N-O | C=[N] + CC(=O)CCC([O])=O | 211 |
| C-O | C=N[O] + CC(=O)CC[C]=O | 305 |
| C-C | C=NO[C]=O + [CH2]CC(C)=O | 389 |
| C-C | [CH2]C(=O)ON=C + [CH2]C(C)=O | 344 |
| C-C | [CH2]CC(=O)ON=C + C[C]=O | 357 |
| C-C | C=NOC(=O)CC[C]=O + [CH3] | 360 |
| C-H | [CH]=NOC(=O)CCC(C)=O + [H] | 439 |
| C-H | C=NOC(=O)[CH]CC(C)=O + [H] | 401 |
| C-H | C=NOC(=O)C[CH]C(C)=O + [H] | 392 |
| C-H | [CH2]C(=O)CCC(=O)ON=C + [H] | 405 |